Proton affinities of C#CCSCC (computed, gas phase, 298.15 K, from a machine-learned potential, ±0.4 kcal/mol)

| ion formed | atom | proton affinity (kcal/mol) |
| --- | --- | --- |
| C#CC[SH+]CC | S | 199.9 |